Geometry, calculated (isolated molecules, Å, at the energy minimum)

29
C8H18N2S
C -0.5240 -1.2169 0.7766
H 2.6376 1.9929 -0.1954
C 0.0769 -2.4348 0.0668
H -0.2413 -2.4881 -0.9742
H -0.9224 2.3678 -1.0183
S 1.4903 3.5103 -2.2137
H -0.5233 -2.0827 2.7458
H -0.0631 -0.4161 -1.9095
C -0.3392 1.6873 -1.6562
C 1.3011 0.3568 0.2151
H 0.8164 4.3249 -1.3656
H 0.9926 -1.2949 2.3543
H -0.4320 -0.3149 2.7387
H -2.4942 -0.4248 1.1813
H 1.6624 0.2408 1.2336
H 1.0677 2.4720 0.4868
C 1.5689 1.7874 -0.2135
C -0.5807 0.2574 -1.2098
H 1.8804 -0.3159 -0.4351
N 1.0827 2.0005 -1.5718
N -0.1285 0.0751 0.1642
C -0.0873 -1.2214 2.2414
H -0.2513 -3.3493 0.5615
H 1.1662 -2.4158 0.0937
C -2.0485 -1.3245 0.7574
H -2.3576 -2.1810 1.3553
H -2.4435 -1.4732 -0.2457
H -1.6476 0.0621 -1.2754
H -0.6587 1.8189 -2.6884

Structure: CC(C)(C)N1CCN(S)CC1

49
C17H25N3O3S
C 0.0004 -0.8953 3.4733
C -1.5549 -0.1354 -4.1039
C 1.9333 0.8206 -0.1450
N 3.2028 -1.5979 -3.5735
H 0.2489 -1.5460 -5.1759
H -2.4245 0.4251 -3.7779
H 0.3654 1.0742 -1.3996
H 2.5237 -2.4955 -5.2899
H 1.1073 2.6944 0.3759
H 0.2036 1.1546 4.0885
H 1.2271 0.0143 4.9220
S -2.9071 -1.7506 0.3870
N -1.0499 -0.5770 2.5075
H -4.7783 -1.6799 1.8029
C 2.2557 -1.8402 -4.4712
H 3.6710 -0.6011 -1.8224
H 0.3256 -0.8349 0.9256
C 1.9329 1.8691 2.1511
C 0.8494 0.2862 3.9349
N 1.2804 0.6454 -1.3340
H -3.6304 -0.4082 2.2669
H -0.5109 -1.3130 4.3410
H -4.7034 -0.1878 0.8574
C -1.6510 -0.4923 0.0882
H -1.6183 -1.4126 2.4074
H -2.9064 1.2261 0.5335
H 2.8993 0.8599 3.7307
H -1.1448 -0.8519 -0.8076
C -2.1718 0.9049 -0.2094
H 0.6752 -1.6743 3.0870
O -1.0135 1.7151 -0.1271
H -2.5910 1.0055 -1.2075
C -4.1168 -0.9014 1.4294
O -0.5424 0.1206 -3.1433
C 0.6620 -0.4732 -3.3497
C -0.2815 1.2689 1.0282
C 1.1689 1.7049 0.8407
H -0.6961 1.7654 1.9106
O 3.0194 0.3341 0.1085
H 1.4617 2.6807 2.7126
C 2.0646 0.6471 3.0616
H 2.9364 2.2048 1.8916
C 2.8980 -0.7896 -2.5486
H 2.3771 -0.2161 2.4725
C -0.5688 -0.2491 1.1778
H -1.7962 -1.1980 -4.1399
H -1.2482 0.2073 -5.0922
C 0.9702 -1.3056 -4.4111
C 1.6460 -0.2021 -2.3844

Structure: COc1ccncc1NC(=O)[C@@H]1CCCCN[C@@H]2[C@@H]1OC[C@@H]2SC

49
C17H25N3O3S
C -1.8256 -1.5189 0.7931
C -0.3240 2.1047 0.0230
H -0.7756 -1.4474 2.5301
H 4.4765 1.8976 -3.2555
C 3.4537 3.7624 -2.9580
H -1.6633 1.1022 4.2595
H -2.1402 1.3736 0.6643
H -3.5008 0.4130 1.9180
H 3.8026 -0.3062 -3.3825
H -1.2281 -0.2785 -0.8436
H -2.8835 -1.4469 0.5387
H -1.1801 -5.1995 -1.4296
H 0.0271 -4.1569 -2.2245
C 3.8479 -0.3563 -2.2942
H 3.7108 -1.3821 -1.9693
H -2.4125 2.2381 3.1603
C -1.0350 -4.3717 -2.1208
N -1.6857 -1.7543 2.2194
C -1.1073 1.0535 0.8124
H 4.1406 4.3206 -3.5810
C -3.1077 0.2399 2.9229
H -2.4336 -1.4228 4.1067
O 2.7891 0.3820 -1.7093
C 1.5925 3.7831 -1.6347
H 0.7883 4.3478 -1.1943
N 0.8061 1.6667 -0.5984
C 1.6852 2.4159 -1.3867
C -1.1497 -2.6816 0.0381
H -3.6369 -1.8343 2.9030
O -0.7108 3.2603 0.0058
H 0.6861 -2.2678 -1.0855
H -0.0674 0.3996 2.5927
C 2.7465 1.7109 -1.9795
H 1.0466 0.6911 -0.4683
N 2.4609 4.4503 -2.4092
H 0.9777 -2.7770 0.5967
C -2.7422 -1.2315 3.0771
H -1.2516 -3.5956 0.6178
C 3.6470 2.3939 -2.7772
H -3.9409 0.4447 3.5999
C -1.9904 1.2332 3.2247
C -0.7601 1.1903 2.3086
C 0.3162 -2.2130 -0.0591
H -1.4322 -4.6472 -3.0943
O 0.3347 -0.8511 0.3816
H 4.8154 0.0106 -1.9504
S -1.9470 -2.9217 -1.5687
C -1.0012 -0.3493 0.2289
H -0.2185 2.1259 2.4515

Structure: COc1ccncc1NC(=O)[C@@H]1CCCCN[C@H]2[C@@H]1OC[C@@H]2SC

49
C17H25N3O3S
N 0.7469 -1.6395 -2.3296
H -2.1612 -0.8836 -0.6859
H 2.6561 2.0203 4.3916
H -0.6444 -4.1761 -0.5992
C -1.2684 2.4725 5.5259
H 0.0864 0.6799 1.4773
N -0.8342 0.5849 1.8887
H 3.1548 2.3251 2.7123
C -1.3760 -2.9337 -2.1929
C -1.2413 -0.7778 -0.1095
C 1.8853 0.8322 -1.1162
H 2.1932 3.5403 3.5847
O 1.2176 1.8385 2.9101
H 2.0881 0.4702 -6.0918
H 0.9436 1.5492 -5.2760
C 0.0898 1.8815 3.6618
C -0.6639 -2.1769 0.1898
C -0.0330 2.5207 4.8826
H 2.1736 1.8503 -0.8539
N -2.3337 1.8496 5.0390
C -0.3224 0.1278 -0.9204
C -1.2482 -3.2721 -0.7107
H 0.7927 3.0444 5.3378
C -1.7461 -0.1453 1.1860
S 2.4875 0.4828 -3.7654
H 2.7589 0.1819 -1.0481
C 1.4395 0.5820 -5.2267
H 1.6255 -1.5897 -2.8323
H -0.6463 -0.2032 -3.0537
C 1.2390 0.7642 -2.5041
O 0.8976 0.3541 -0.2068
H -1.3922 2.9649 6.4818
H 0.7008 -0.2165 -5.2300
C 2.3670 2.4732 3.4429
H -3.0768 0.7250 3.4685
H -0.8398 1.0899 -1.0516
H -2.2471 -3.5178 -0.3435
C -0.0706 -2.6886 -2.9288
H -2.0302 -2.0682 -2.3226
O -2.8899 -0.3464 1.5579
H 0.7404 1.7081 -2.7271
C -2.2081 1.2295 3.8560
H 0.4174 -2.1359 0.0960
C 0.1567 -0.3181 -2.3138
C -1.0230 1.2119 3.1243
H -1.8858 -3.7571 -2.6974
H -0.3088 -2.4667 -3.9812
H -0.8947 -2.4397 1.2232
H 0.5274 -3.6016 -2.9189

Structure: COc1ccncc1NC(=O)[C@@H]1CCCCN[C@H]2[C@@H]1OC[C@H]2SC

22
C8H10FNOS
C 0.5702 -0.0335 0.1108
H -2.3701 -1.4373 1.0321
C -0.3073 -0.8759 0.7823
C -2.1212 0.1366 -0.4094
C 3.9756 -0.6723 1.1737
H -3.3070 1.2363 -2.8584
H 0.0567 -1.5910 1.5040
H 4.3827 -0.8526 0.1815
S -3.8464 0.2505 -0.7330
H 2.2435 -1.9253 0.8813
C -0.0093 0.8533 -0.8016
H -4.9155 1.6827 -2.2378
N -1.2829 0.9500 -1.0622
C -1.6709 -0.7923 0.5204
H 2.0656 -0.7256 2.1752
H 4.2021 0.3518 1.4609
H -3.4536 2.4637 -1.5857
O 1.9135 0.0123 0.2536
C -3.8683 1.5420 -1.9812
F 0.7980 1.6762 -1.4660
C 2.4862 -0.9022 1.1814
H 4.4583 -1.3475 1.8780

Structure: CCOc1ccc(SC)nc1F

27
C13H11N3
H 1.6608 -2.9440 -0.2479
N -1.3204 -0.4533 1.9259
H 0.2606 1.9166 -2.9389
C 0.2820 1.7125 0.9089
H -1.8282 -3.6510 2.8351
C -1.4295 -2.8222 2.2697
H -0.2310 -4.0188 0.9493
C 0.6641 2.8857 0.2810
C 0.2813 1.8601 -1.8583
C 0.6703 2.9749 -1.1143
H 1.5524 -1.2615 -0.7541
N -0.1127 -2.9242 -2.8316
H 0.7548 4.2618 -2.6814
C -0.0880 0.6830 -1.2226
H 0.9586 3.7436 0.8716
C -0.0615 -1.9271 0.5108
H -0.4177 -0.1513 -1.8278
C 0.9713 -2.1632 -0.5696
C -0.0833 0.5849 0.1696
H 0.2580 1.6596 1.9882
C -0.5029 -0.6450 0.8771
C -1.7641 -1.5139 2.5952
N 1.1083 4.1353 -1.7484
C -0.5511 -3.0201 1.2183
H 1.0153 4.9730 -1.1995
C 0.3731 -2.5903 -1.8366
H -2.4203 -1.3050 3.4304

Structure: N#CCc1cccnc1-c1ccc(N)cc1